## Heats of reaction, calculated (isolated molecules, 298.15 K, ±2 kJ/mol)

reaction: reaction enthalpy (kJ/mol) | Gibbs energy of reaction (kJ/mol)
- CC(=O)C(O)C=O + O → CC(O)(O)C(O)C=O: -29 | 23
- CC(=O)C(O)C=O + CN → CN=C(C)C(O)C=O + O: -11 | -8
- C[Si](C)(C)C=NN + ClCl → C[Si](C)(C=NN)CCl + Cl: -110 | -108
- C[Si](C)(C)C=NN + [H][H] → C[Si](C)(C)CNN: -63 | -27